Computed effects of one substituent (isolated molecules, 298.15 K, ±0.7 kcal/mol)

**Addition of methanol to the carbonyl group with CO**

substituent,molecule,product,reaction enthalpy (kcal/mol)
methoxycarbonyl,COC(=O)CC(C=O)c1ccc(C)cc1,COC(=O)CC(c1ccc(C)cc1)C(O)OC,-13.2
nitro,Cc1ccc(C(C=O)C[N+](=O)[O-])cc1,COC(O)C(C[N+](=O)[O-])c1ccc(C)cc1,-12.9
H,Cc1ccc(C(C)C=O)cc1,COC(O)C(C)c1ccc(C)cc1,-12.6
isopropenyl,C=C(C)CC(C=O)c1ccc(C)cc1,C=C(C)CC(c1ccc(C)cc1)C(O)OC,-11.8
dimethylphosphino,Cc1ccc(C(C=O)CP(C)C)cc1,COC(O)C(CP(C)C)c1ccc(C)cc1,-11.4
dihydroxyboryl,Cc1ccc(C(C=O)CB(O)O)cc1,COC(O)C(CB(O)O)c1ccc(C)cc1,-11.2
cyclobutyl,Cc1ccc(C(C=O)CC2CCC2)cc1,COC(O)C(CC1CCC1)c1ccc(C)cc1,-10.8

**Bond dissociation enthalpy**

substituent,molecule,product,bond dissociation enthalpy (kcal/mol)
bromo,CCCOC(=O)c1cccc(Br)c1,CCCO[C]=O + Brc1c[c]ccc1,107.1
vinyl,C=Cc1cccc(C(=O)OCCC)c1,C=Cc1c[c]ccc1 + CCCO[C]=O,107.4
ethyl,CCCOC(=O)c1cccc(CC)c1,CCCO[C]=O + CCc1c[c]ccc1,107.4
cyano,CCCOC(=O)c1cccc(C#N)c1,CCCO[C]=O + N#Cc1c[c]ccc1,107.5
dimethylamino,CCCOC(=O)c1cccc(N(C)C)c1,CCCO[C]=O + CN(C)c1c[c]ccc1,107.5
methylthio,CCCOC(=O)c1cccc(SC)c1,CCCO[C]=O + CSc1c[c]ccc1,107.5
tert-butyl,CCCOC(=O)c1cccc(C(C)(C)C)c1,CCCO[C]=O + CC(C)(C)c1c[c]ccc1,107.5
methoxy,CCCOC(=O)c1cccc(OC)c1,CCCO[C]=O + COc1c[c]ccc1,107.6